Conformers, calculated (isolated molecules, atoms numbered as in the SMILES, hydrogens last, ±0.4 kJ/mol)

**CNc1nc(/N=N/[C@@H]2CCCNC2)cc2c1ccc1snnc12**

conformer,shape,energy above the lowest (kJ/mol)
1,C1-N2-C3-N4 9°; N4-C5-N6-N7 -178°; N6-N7-C8-C9 -120°; N7 on C8 equatorial,0.0
2,C1-N2-C3-N4 -9°; N4-C5-N6-N7 -156°; N6-N7-C8-C9 -115°,19.4
3,C1-N2-C3-N4 8°; N4-C5-N6-N7 25°; N6-N7-C8-C9 -104°,19.7
4,C1-N2-C3-N4 -9°; N4-C5-N6-N7 148°; N6-N7-C8-C9 -133°,21.1
5,C1-N2-C3-N4 9°; N4-C5-N6-N7 148°; N6-N7-C8-C9 -123°,26.3

**CNc1nc(NC(=O)[C@@H]2CCCO2)ncc1C**

conformer,shape,energy above the lowest (kJ/mol)
1,C1-N2-C3-N4 5°; N4-C5-N6-C7 4°; C5-N6-C7-O8 -1°; N6-C7-C9-C10 114°; hydrogen bond N6-H···O13 2.06 Å,0.0
2,C1-N2-C3-N4 -4°; N4-C5-N6-C7 10°; C5-N6-C7-O8 -1°; N6-C7-C9-C10 116°; hydrogen bond N6-H···O13 2.07 Å,0.1
3,C1-N2-C3-N4 7°; N4-C5-N6-C7 -168°; C5-N6-C7-O8 -2°; N6-C7-C9-C10 123°; hydrogen bond N6-H···O13 2.06 Å,4.6
4,C1-N2-C3-N4 2°; N4-C5-N6-C7 -175°; C5-N6-C7-O8 180°; N6-C7-C9-C10 -81°,5.3